**Conformers, computed (gas phase, atoms numbered as in the SMILES, hydrogens last, machine-learned potential, ±0.4 kJ/mol)**

c1cc2c(nc1O[C@@H]1CC[C@@H]3C[C@@H]3C1)N[C@@H]1CC[C@@H]21:

conformer: shape | energy above the lowest (kJ/mol)
1: N5-C6-O7-C8 0°; C6-O7-C8-C9 -80° | 0.0
2: N5-C6-O7-C8 6°; C6-O7-C8-C9 -161° | 0.3
3: N5-C6-O7-C8 -5°; C6-O7-C8-C9 -77° | 3.4
4: N5-C6-O7-C8 3°; C6-O7-C8-C9 -117° | 9.7

c1cc2c(nc1O[C@@H]1CC[C@@H]3C[C@@H]3C1)N[C@@H]1CC[C@H]21:

1: N5-C6-O7-C8 3°; C6-O7-C8-C9 -159° | 0.0
2: N5-C6-O7-C8 -1°; C6-O7-C8-C9 -80° | 2.6
3: N5-C6-O7-C8 3°; C6-O7-C8-C9 -161° | 2.7
4: N5-C6-O7-C8 5°; C6-O7-C8-C9 -162° | 5.9